## Reaction enthalpies from bond strengths (computed, isolated molecules, 298.15 K, bond dissociation enthalpies in kJ/mol, ±2 kJ/mol)

CC(C)c1ccc(O)nc1 + chloromethane, CCl → methane, C + CC(CCl)c1ccc(O)nc1
Broken: H-C in CC(C)c1ccc(O)nc1 425.2, C-Cl in chloromethane, CCl 349.7
Formed: H-C in methane, C 438.0, C-Cl in CC(CCl)c1ccc(O)nc1 355.5
ΔH = 774.9 - 793.5 = -18.6 kJ/mol